# Bond strengths (computed, gas phase, 298.15 K, ±0.02 eV)

## C=Cc1ccc(Cl)cc1

bond	radicals formed	bond dissociation enthalpy (eV)
C-C	vinyl radical ([CH]=C) + Clc1cc[c]cc1	5.052
C-H	C=Cc1c[c]c(Cl)cc1 + hydrogen atom ([H])	4.959
C-H	C=Cc1[c]cc(Cl)cc1 + hydrogen atom ([H])	4.872
C-H	[CH]=Cc1ccc(Cl)cc1 + hydrogen atom ([H])	4.812
C-H	C=[C]c1ccc(Cl)cc1 + hydrogen atom ([H])	4.471
C-Cl	C=Cc1cc[c]cc1 + chlorine atom ([Cl])	4.217

## C=Cc1ccc(F)cc1

bond	radicals formed	bond dissociation enthalpy (eV)
C-F	C=Cc1cc[c]cc1 + fluorine atom ([F])	5.494
C-C	vinyl radical ([CH]=C) + Fc1cc[c]cc1	5.053
C-H	C=Cc1c[c]c(F)cc1 + hydrogen atom ([H])	4.989
C-H	C=Cc1[c]cc(F)cc1 + hydrogen atom ([H])	4.876
C-H	[CH]=Cc1ccc(F)cc1 + hydrogen atom ([H])	4.809
C-H	C=[C]c1ccc(F)cc1 + hydrogen atom ([H])	4.498

## C=Cc1ccc(OC)cc1

bond	radicals formed	bond dissociation enthalpy (eV)
C-C	vinyl radical ([CH]=C) + COc1cc[c]cc1	5.071
C-H	C=Cc1c[c]c(OC)cc1 + hydrogen atom ([H])	4.882
C-H	C=Cc1[c]cc(OC)cc1 + hydrogen atom ([H])	4.863
C-H	[CH]=Cc1ccc(OC)cc1 + hydrogen atom ([H])	4.811
C-H	C=[C]c1ccc(OC)cc1 + hydrogen atom ([H])	4.491
C-O	C=Cc1cc[c]cc1 + methoxy radical (C[O])	4.431
C-H	[CH2]Oc1ccc(C=C)cc1 + hydrogen atom ([H])	4.234
C-O	C=Cc1ccc([O])cc1 + methyl radical ([CH3])	2.677

## styrene (C=Cc1ccccc1)

bond	radicals formed	bond dissociation enthalpy (eV)
C-C	vinyl radical ([CH]=C) + phenyl radical ([c]1ccccc1)	5.017
C-H	C=Cc1cc[c]cc1 + hydrogen atom ([H])	4.899
C-H	C=Cc1c[c]ccc1 + hydrogen atom ([H])	4.881
C-H	C=Cc1[c]cccc1 + hydrogen atom ([H])	4.862
C-H	[CH]=Cc1ccccc1 + hydrogen atom ([H])	4.810
C-H	C=[C]c1ccccc1 + hydrogen atom ([H])	4.477

## C=Cc1ccncc1

bond	radicals formed	bond dissociation enthalpy (eV)
C-C	vinyl radical ([CH]=C) + [c]1ccncc1	5.002
C-H	C=Cc1[c]cncc1 + hydrogen atom ([H])	4.888
C-H	[CH]=Cc1ccncc1 + hydrogen atom ([H])	4.817
C-H	C=Cc1c[c]ncc1 + hydrogen atom ([H])	4.656
C-H	C=[C]c1ccncc1 + hydrogen atom ([H])	4.496

## CC#CC=CC(C)(C)C

bond	radicals formed	bond dissociation enthalpy (eV)
C-C	[C]#CC + [CH]=CC(C)(C)C	5.963
C-C	methyl radical ([CH3]) + [C]#CC=CC(C)(C)C	5.295
C-H	CC#CC=[C]C(C)(C)C + hydrogen atom ([H])	4.754
C-H	[CH2]C(C)(C)C=CC#CC + hydrogen atom ([H])	4.435
C-C	[CH]=CC#CC + tert-butyl radical (C[C](C)C)	4.344
C-H	CC#C[C]=CC(C)(C)C + hydrogen atom ([H])	4.342
C-H	[CH2]C#CC=CC(C)(C)C + hydrogen atom ([H])	3.793
C-C	CC#CC=C[C](C)C + methyl radical ([CH3])	2.985

## CC#CC=CC(C)=O

bond	radicals formed	bond dissociation enthalpy (eV)
C-C	[C]#CC + [CH]=CC(C)=O	5.971
C-C	methyl radical ([CH3]) + [C]#CC=CC(C)=O	5.429
C-H	CC#CC=[C]C(C)=O + hydrogen atom ([H])	4.871
C-H	CC#C[C]=CC(C)=O + hydrogen atom ([H])	4.303
C-C	[CH]=CC#CC + acetyl radical (C[C]=O)	4.254
C-H	[CH2]C(=O)C=CC#CC + hydrogen atom ([H])	4.153
C-H	[CH2]C#CC=CC(C)=O + hydrogen atom ([H])	3.766
C-C	CC#CC=C[C]=O + methyl radical ([CH3])	3.650

## CC#CC=CC(F)(F)F

bond	radicals formed	bond dissociation enthalpy (eV)
C-C	[C]#CC + [CH]=CC(F)(F)F	6.034
C-C	methyl radical ([CH3]) + [C]#CC=CC(F)(F)F	5.524
C-H	CC#CC=[C]C(F)(F)F + hydrogen atom ([H])	5.000
C-F	CC#CC=C[C](F)F + fluorine atom ([F])	4.815
C-C	[CH]=CC#CC + F[C](F)F	4.814
C-H	CC#C[C]=CC(F)(F)F + hydrogen atom ([H])	4.411
C-H	[CH2]C#CC=CC(F)(F)F + hydrogen atom ([H])	3.828